Geometry and vibrations (computed, isolated molecules, Å, at the energy minimum):

**N[C@@H](Cc1ccccc1)C(=O)OCCO, C11H15NO3**

30
N[C@@H](Cc1ccccc1)C(=O)OCCO
C -0.6064 0.9185 2.0955
C -2.7325 -1.3484 -0.0984
H 2.7732 -0.3882 -0.5289
C -1.8869 -2.4378 -0.2789
N -0.8314 2.5304 0.2594
H 0.7310 -1.3886 1.6027
H -2.9905 0.5715 0.8302
H 0.0887 0.5987 2.8711
C -2.3300 -0.2741 0.6890
H 1.4376 0.4728 -3.1330
C -0.2407 -1.3749 1.1242
H 0.4417 2.7670 1.8777
H -1.4519 1.4150 2.5696
O 2.3577 1.1340 1.3107
C 0.0993 1.9692 1.2185
O 1.2541 1.0154 -0.6434
C -1.0765 -0.2709 1.3033
C 1.9128 -0.2830 -2.5009
O 1.0443 -1.3698 -2.2604
H -1.1343 1.8131 -0.3875
C -0.6409 -2.4516 0.3401
H 3.1710 1.0973 -1.4147
H 0.0222 -3.2941 0.2048
C 1.3690 1.3418 0.6536
H 2.7696 -0.6853 -3.0388
H -2.1963 -3.2711 -0.8933
C 2.3942 0.3563 -1.2255
H 0.3355 -1.0724 -1.6823
H -0.3783 3.2441 -0.2953
H -3.7055 -1.3349 -0.5690

Harmonic vibrations (cm^-1): 21, 43, 55, 78, 86, 107, 149, 174, 225, 256, 273, 297, 312, 372, 378, 414, 418, 494, 498, 537, 590, 628, 635, 718, 756, 778, 837, 858, 868, 889, 898, 917, 939, 942, 994, 1005, 1009, 1018, 1050, 1056, 1101, 1120, 1133, 1139, 1171, 1178, 1201, 1228, 1234, 1237, 1269, 1299, 1316, 1341, 1367, 1369, 1382, 1402, 1403, 1439, 1485, 1489, 1504, 1508, 1533, 1630, 1653, 1667, 1785, 3024, 3063, 3066, 3081, 3107, 3120, 3132, 3169, 3176, 3190, 3199, 3210, 3506, 3589, 3804
Zero-point energy: 158.1 kcal/mol
Entropy at 298.15 K (vibrations below 60 cm^-1 counted as 60): 508.8 J/(mol K)
Rotational constants (GHz): 0.712, 0.583, 0.405

**N[C@@H](Cc1ccccc1)C(=O)OCF, C10H12FNO2**

26
N[C@@H](Cc1ccccc1)C(=O)OCF
C 0.6745 -1.1380 0.9426
C -0.1554 -0.2464 1.8836
H 0.2803 -0.3299 2.8816
C 0.1554 -0.0822 -2.6713
F 1.7935 2.9715 -0.1056
C -0.8037 -0.9939 -3.0984
H 1.3899 0.5747 -1.0476
H -1.1805 -0.9517 -4.1104
C 0.6424 -0.1387 -1.3704
N -1.5265 -0.7026 1.9324
C -0.0248 1.2128 1.4801
C -1.2715 -1.9635 -2.2184
O -0.9108 1.9203 1.0957
C 0.1774 -1.1059 -0.4778
H 0.6592 3.5889 1.4137
C 1.5219 2.9548 1.2358
H -2.0135 -2.6788 -2.5445
O 1.2666 1.6402 1.6355
H 0.6128 -2.1513 1.3371
C -0.7829 -2.0183 -0.9172
H 2.4117 3.2738 1.7675
H -1.9427 -0.6090 1.0129
H -2.0689 -0.1069 2.5441
H 0.5271 0.6725 -3.3498
H -1.1458 -2.7750 -0.2336
H 1.7144 -0.8175 0.9825

Harmonic vibrations (cm^-1): 32, 43, 60, 81, 101, 107, 186, 230, 244, 277, 363, 368, 387, 414, 464, 495, 581, 598, 628, 652, 715, 754, 776, 813, 864, 871, 906, 939, 944, 993, 1001, 1008, 1019, 1051, 1069, 1084, 1105, 1144, 1172, 1177, 1184, 1194, 1203, 1237, 1249, 1319, 1328, 1349, 1369, 1378, 1407, 1461, 1487, 1490, 1520, 1534, 1632, 1654, 1670, 1825, 3056, 3070, 3107, 3122, 3175, 3179, 3183, 3188, 3197, 3208, 3497, 3578
Zero-point energy: 132.6 kcal/mol
Entropy at 298.15 K (vibrations below 60 cm^-1 counted as 60): 481.4 J/(mol K)
Rotational constants (GHz): 1.026, 0.519, 0.400

**N[C@@H](Cl)C(=O)OCC1CC1, C6H10ClNO2**

20
N[C@@H](Cl)C(=O)OCC1CC1
H -1.7591 -0.2874 -0.9977
H 1.6705 4.2333 -0.7542
H 0.2111 3.8445 -0.0555
H -1.0637 -0.6282 1.3906
H -1.4774 -3.3229 -0.0715
H 0.9256 -2.6523 0.1671
O 0.2577 0.1707 -0.9916
H 1.8985 1.9293 -1.4703
C -0.7883 -1.3262 0.6140
O -0.9439 1.7493 0.0808
C 0.0579 1.3772 -0.4719
Cl 2.3166 1.8732 0.8425
N 0.8902 3.5956 -0.7617
H -0.6235 -1.5629 -1.5025
H 0.6693 -2.3427 1.9422
C -1.1979 -2.7602 0.8072
C 1.2806 2.2563 -0.6433
C -0.8141 -0.7782 -0.7742
H -1.7532 -3.0063 1.6982
C 0.2430 -2.3620 0.9519

Harmonic vibrations (cm^-1): 34, 48, 69, 98, 178, 231, 260, 289, 311, 373, 409, 426, 552, 609, 709, 778, 781, 811, 821, 852, 884, 939, 959, 1007, 1037, 1056, 1080, 1133, 1144, 1203, 1219, 1226, 1232, 1237, 1310, 1331, 1380, 1438, 1464, 1477, 1496, 1522, 1648, 1804, 3080, 3139, 3147, 3152, 3162, 3193, 3235, 3248, 3532, 3638
Zero-point energy: 102.1 kcal/mol
Entropy at 298.15 K (vibrations below 60 cm^-1 counted as 60): 432.1 J/(mol K)
Rotational constants (GHz): 2.137, 0.624, 0.536

**N[C@@H](Cl)C(=O)OCc1ccccc1, C9H10ClNO2**

23
N[C@@H](Cl)C(=O)OCc1ccccc1
Cl 2.4994 -0.9100 -1.6191
H 2.2028 1.7907 -2.9388
O 0.3841 1.6961 -1.3906
H -1.5310 -2.2303 0.7474
N 1.9485 1.0027 -3.5183
H 0.2819 -0.7988 4.3523
C -1.6248 0.1176 -0.5805
H 2.7401 0.6773 -4.0509
C 1.3532 -0.0134 -2.7587
H -1.8599 1.1671 -0.7373
H -0.6439 -2.6614 3.0129
C -1.1055 -0.1278 0.8031
H 0.9397 -0.8029 -3.3743
C 0.3109 0.5798 -1.8323
C -1.1257 -1.4168 1.3350
C -0.0832 0.6755 2.8365
O -0.6573 -0.2974 -1.5783
H -0.5471 1.9120 1.1386
H 0.3238 1.4904 3.4179
C -0.5789 0.9166 1.5595
H -2.4953 -0.4958 -0.7931
C -0.1055 -0.6117 3.3609
C -0.6263 -1.6597 2.6080

Harmonic vibrations (cm^-1): 16, 31, 50, 81, 146, 189, 232, 264, 299, 349, 374, 409, 410, 460, 511, 608, 617, 628, 704, 708, 768, 782, 813, 840, 859, 884, 938, 987, 990, 1009, 1014, 1020, 1050, 1110, 1134, 1175, 1200, 1228, 1232, 1247, 1288, 1315, 1340, 1367, 1401, 1459, 1491, 1500, 1535, 1636, 1648, 1656, 1804, 3093, 3155, 3159, 3176, 3184, 3193, 3202, 3210, 3532, 3636
Zero-point energy: 113.4 kcal/mol
Entropy at 298.15 K (vibrations below 60 cm^-1 counted as 60): 461.5 J/(mol K)
Rotational constants (GHz): 1.265, 0.413, 0.380

**N[C@@H](F)C(=O)OCBr, C3H5BrFNO2**

13
N[C@@H](F)C(=O)OCBr
F 1.1951 0.2996 -1.9092
H 2.5674 -0.0854 0.3516
H -3.0815 -0.6353 -0.2690
C 0.0693 -0.2382 0.0428
H -1.8224 -1.8158 0.2745
N 2.1932 0.8317 0.1556
H 0.5505 1.7467 -0.6895
O -1.2145 0.0983 -0.1998
C -2.1781 -0.7935 0.3021
C 1.0153 0.7703 -0.5901
Br -2.6012 -0.3977 2.1507
H 2.8861 1.4367 -0.2542
O 0.4207 -1.2173 0.6347

Harmonic vibrations (cm^-1): 36, 60, 74, 197, 248, 332, 341, 396, 429, 552, 658, 694, 762, 787, 869, 947, 980, 1048, 1149, 1210, 1286, 1296, 1338, 1372, 1470, 1490, 1654, 1834, 3133, 3135, 3224, 3546, 3654
Zero-point energy: 57.5 kcal/mol
Entropy at 298.15 K (vibrations below 60 cm^-1 counted as 60): 397.9 J/(mol K)
Rotational constants (GHz): 3.805, 0.560, 0.532

**N[C@@H](F)C(=O)OCS, C3H6FNO2S**

14
N[C@@H](F)C(=O)OCS
F 1.6922 -0.5285 -1.7337
C 0.2109 -0.0857 -0.0062
H 2.3306 1.9893 -1.4321
H 0.2773 0.8670 -1.9557
C -1.7064 -1.2476 0.6390
O 0.6576 -0.1577 1.1082
H -1.0417 -1.9140 1.1785
H -2.4744 -1.8063 0.1170
S -2.5405 -0.1381 1.7757
C 0.9572 0.5399 -1.1748
O -0.9687 -0.5763 -0.3923
H -1.4525 0.1561 2.4947
H 2.3041 1.3135 0.0914
N 1.7544 1.5885 -0.7097

Harmonic vibrations (cm^-1): 41, 74, 110, 208, 244, 314, 340, 363, 404, 443, 557, 695, 730, 776, 801, 810, 900, 950, 990, 1085, 1147, 1235, 1291, 1305, 1360, 1378, 1464, 1490, 1652, 1809, 2716, 3111, 3136, 3186, 3544, 3650
Zero-point energy: 63.3 kcal/mol
Entropy at 298.15 K (vibrations below 60 cm^-1 counted as 60): 390.3 J/(mol K)
Rotational constants (GHz): 4.077, 0.847, 0.780